Conformers (calculated, gas phase, atoms numbered as in the SMILES, hydrogens last, machine-learned potential, ±0.4 kJ/mol)

CC/C=C\CCC(=O)O

conformer: shape | energy above the lowest (kJ/mol)
1: C1-C2-C3-C4 -122°; C3-C4-C5-C6 113°; C4-C5-C6-C7 -70°; C5-C6-C7-O8 -31°; C6-C7-O9-H21 178° | 0.00
2: C1-C2-C3-C4 114°; C3-C4-C5-C6 112°; C4-C5-C6-C7 -71°; C5-C6-C7-O8 -32°; C6-C7-O9-H21 177° | 1.90
3: C1-C2-C3-C4 -113°; C3-C4-C5-C6 -104°; C4-C5-C6-C7 -66°; C5-C6-C7-O8 -14°; C6-C7-O9-H21 178° | 3.81
4: C1-C2-C3-C4 -119°; C3-C4-C5-C6 101°; C4-C5-C6-C7 66°; C5-C6-C7-O8 13°; C6-C7-O9-H21 -178° | 3.99
5: C1-C2-C3-C4 117°; C3-C4-C5-C6 -109°; C4-C5-C6-C7 -178°; C5-C6-C7-O8 1°; C6-C7-O9-H21 -180° | 4.08

CC/C=C/CNC(C)=O

1: C1-C2-C3-C4 120°; C3-C4-C5-N6 119°; C4-C5-N6-C7 94°; C5-N6-C7-C8 -174° | 0.00
2: C1-C2-C3-C4 117°; C3-C4-C5-N6 -119°; C4-C5-N6-C7 -137°; C5-N6-C7-C8 -178° | 0.07
3: C1-C2-C3-C4 122°; C3-C4-C5-N6 120°; C4-C5-N6-C7 140°; C5-N6-C7-C8 177° | 0.28
4: C1-C2-C3-C4 0°; C3-C4-C5-N6 119°; C4-C5-N6-C7 98°; C5-N6-C7-C8 -174° | 0.32
5: C1-C2-C3-C4 117°; C3-C4-C5-N6 -7°; C4-C5-N6-C7 102°; C5-N6-C7-C8 -177° | 1.98

CC/C=C/CO

1: C1-C2-C3-C4 119°; C3-C4-C5-O6 118°; C4-C5-O6-H16 -54° | 0.00
2: C1-C2-C3-C4 118°; C3-C4-C5-O6 -119°; C4-C5-O6-H16 54° | 0.09
3: C1-C2-C3-C4 1°; C3-C4-C5-O6 119°; C4-C5-O6-H16 -55° | 0.32
4: C1-C2-C3-C4 118°; C3-C4-C5-O6 0°; C4-C5-O6-H16 -179° | 5.08
5: C1-C2-C3-C4 0°; C3-C4-C5-O6 0°; C4-C5-O6-H16 180° | 5.42

CC/C=C\CO

1: C1-C2-C3-C4 112°; C3-C4-C5-O6 116°; C4-C5-O6-H16 -52° | 0.00
2: C1-C2-C3-C4 -113°; C3-C4-C5-O6 120°; C4-C5-O6-H16 -53° | 0.33
3: C1-C2-C3-C4 110°; C3-C4-C5-O6 -64°; C4-C5-O6-H16 -48° | 3.59
4: C1-C2-C3-C4 123°; C3-C4-C5-O6 -130°; C4-C5-O6-H16 -172° | 4.41
5: C1-C2-C3-C4 115°; C3-C4-C5-O6 126°; C4-C5-O6-H16 171° | 4.85

CC/C=C/CS(C)(=O)=O

1: C1-C2-C3-C4 121°; C3-C4-C5-S6 118°; C4-C5-S6-C7 -63° | 0.00
2: C1-C2-C3-C4 116°; C3-C4-C5-S6 -119°; C4-C5-S6-C7 63° | 0.30
3: C1-C2-C3-C4 117°; C3-C4-C5-S6 90°; C4-C5-S6-C7 58° | 5.15
4: C1-C2-C3-C4 1°; C3-C4-C5-S6 90°; C4-C5-S6-C7 57° | 5.40
5: C1-C2-C3-C4 -121°; C3-C4-C5-S6 93°; C4-C5-S6-C7 57° | 5.44

CC/C=C\CS(C)(=O)=O

1: C1-C2-C3-C4 -118°; C3-C4-C5-S6 87°; C4-C5-S6-C7 56° | 0.00
2: C1-C2-C3-C4 117°; C3-C4-C5-S6 110°; C4-C5-S6-C7 -66° | 0.64
3: C1-C2-C3-C4 -116°; C3-C4-C5-S6 118°; C4-C5-S6-C7 -62° | 0.72
4: C1-C2-C3-C4 121°; C3-C4-C5-S6 85°; C4-C5-S6-C7 55° | 2.39
5: C1-C2-C3-C4 115°; C3-C4-C5-S6 -95°; C4-C5-S6-C7 -176° | 2.53